One bond to hydrogen stretched or pressed, computed positions (Å) and forces (eV/Å, ±0.009). Atoms in the order of the SMILES, hydrogens last

molecule                    bond    relaxed length (Å)  length (Å)  force on H, away from its neighbour (eV/Å)  energy above the relaxed shape (eV)
OCC/C=C\[C@H](O)c1ccccc1    C6–H21  1.096               0.964       6.160                                       0.355
CC(=O)O[C@H](CO)c1ccco1     C1–H13  1.084               1.193       -2.766                                      0.167
C=C[C@H](N/C=C/P(C)C)C(F)F  C9–H24  1.091               1.309       -3.839                                      0.515

## OCC/C=C\[C@H](O)c1ccccc1

atom  x (Å)   y (Å)   z (Å)   Fx (eV/Å)  Fy (eV/Å)  Fz (eV/Å)
O1    -2.415  -1.612  -2.058  0.000      0.001      -0.003
C2    -2.189  -0.680  -3.110  -0.012     0.019      -0.024
C3    -1.050  0.285   -2.784  -0.003     -0.032     0.023
C4    -1.338  1.029   -1.517  0.017      -0.011     0.024
C5    -0.851  0.720   -0.310  -0.101     0.076      0.096
C6    0.141   -0.389  -0.039  -3.624     0.568      4.545
O7    -0.516  -1.632  0.158   -0.099     -0.138     0.039
C8    0.974   -0.077  1.180   -0.062     -0.009     0.103
C9    1.775   1.064   1.177   0.024      0.016      -0.020
C10   2.547   1.389   2.284   -0.002     -0.010     -0.002
C11   2.524   0.572   3.411   0.001      0.023      0.001
C12   1.728   -0.565  3.418   -0.026     -0.024     -0.036
C13   0.954   -0.893  2.306   0.047      0.041      0.036
H14   -2.852  -1.139  -1.345  -0.001     -0.003     0.013
H15   -3.107  -0.126  -3.323  0.016      -0.007     0.001
H16   -1.941  -1.272  -3.988  0.000      0.002      0.005
H17   -0.127  -0.288  -2.702  0.017      -0.001     0.001
H18   -0.937  0.978   -3.620  0.010      0.001      -0.006
H19   -2.066  1.831   -1.586  -0.003     0.010      0.001
H20   -1.190  1.280   0.555   -0.011     0.002      -0.018
H21   0.743   -0.460  -0.789  3.807      -0.499     -4.818
H22   -1.008  -1.826  -0.652  0.015      -0.001     0.021
H23   1.791   1.703   0.302   -0.003     0.006      0.008
H24   3.165   2.277   2.269   -0.001     -0.004     -0.002
H25   3.122   0.823   4.276   0.007      -0.002     0.003
H26   1.707   -1.204  4.289   0.001      -0.006     0.013
H27   0.337   -1.778  2.304   -0.015     -0.016     -0.003

## CC(=O)O[C@H](CO)c1ccco1

atom  x (Å)   y (Å)   z (Å)   Fx (eV/Å)  Fy (eV/Å)  Fz (eV/Å)
C1    -2.680  -2.117  -0.309  -1.055     -1.521     1.672
C2    -1.841  -1.097  0.399   -0.029     -0.037     0.189
O3    -1.617  -1.072  1.582   0.015      0.017      -0.059
O4    -1.350  -0.192  -0.473  -0.039     -0.039     -0.041
C5    -0.484  0.816   0.093   0.037      0.004      0.025
C6    -0.541  1.977   -0.889  -0.029     -0.008     -0.026
O7    0.283   3.044   -0.475  -0.006     0.011      0.010
C8    0.893   0.291   0.280   0.006      -0.012     0.001
C9    1.534   -0.274  1.333   -0.011     -0.003     0.010
C10   2.855   -0.589  0.881   0.005      -0.010     0.027
C11   2.916   -0.187  -0.411  -0.007     -0.009     -0.002
O12   1.731   0.355   -0.801  -0.005     0.020      -0.014
H13   -3.188  -2.838  0.494   1.178      1.674      -1.860
H14   -2.047  -2.695  -0.980  -0.031     -0.062     0.047
H15   -3.437  -1.623  -0.912  -0.058     -0.039     0.039
H16   -0.873  1.111   1.064   -0.008     0.002      -0.003
H17   -1.560  2.357   -0.922  0.019      -0.008     -0.002
H18   -0.275  1.618   -1.885  0.002      0.008      0.012
H19   1.196   2.767   -0.584  0.007      0.000      -0.005
H20   1.100   -0.456  2.300   0.005      0.002      -0.002
H21   3.648   -1.049  1.442   -0.004     0.002      -0.007
H22   3.688   -0.213  -1.156  0.008      0.006      -0.010

## C=C[C@H](N/C=C/P(C)C)C(F)F

atom  x (Å)   y (Å)   z (Å)   Fx (eV/Å)  Fy (eV/Å)  Fz (eV/Å)
C1    -2.710  -0.531  0.223   -0.007     0.000      -0.009
C2    -2.405  0.437   -0.635  0.001      -0.004     0.015
C3    -1.356  1.492   -0.386  -0.012     0.008      0.015
N4    -0.706  1.447   0.898   -0.022     -0.004     0.000
C5    0.287   0.531   1.176   0.022      0.015      0.063
C6    0.903   -0.297  0.315   0.018      0.003      0.034
P7    2.247   -1.345  0.894   -0.080     -0.062     -0.268
C8    3.544   -0.937  -0.345  0.019      0.008      0.049
C9    1.713   -2.958  0.187   -0.690     0.429      -3.196
C10   -1.932  2.888   -0.538  -0.007     0.039      0.006
F11   -2.870  3.111   0.422   0.013      -0.010     -0.008
F12   -2.548  3.017   -1.739  0.007      -0.007     0.009
H13   -3.470  -1.260  -0.013  0.003      0.001      -0.002
H14   -2.201  -0.628  1.172   0.003      -0.002     0.005
H15   -2.916  0.504   -1.586  0.000      0.001      -0.010
H16   -0.582  1.413   -1.154  0.010      -0.005     -0.010
H17   -1.291  1.703   1.677   0.009      -0.003     -0.013
H18   0.600   0.543   2.214   -0.018     0.004      -0.026
H19   0.586   -0.354  -0.724  0.022      -0.022     0.001
H20   3.924   0.065   -0.157  0.012      0.016      0.007
H21   3.158   -0.986  -1.365  -0.024     -0.021     0.011
H22   4.372   -1.640  -0.247  -0.009     0.006      -0.005
H23   0.842   -3.321  0.729   -0.094     -0.001     -0.179
H24   1.414   -2.855  -1.083  0.867      -0.372     3.722
H25   2.517   -3.686  0.303   -0.035     -0.002     -0.204
H26   -1.172  3.663   -0.449  -0.008     -0.015     -0.009